**Bonds broken and formed, calculated (gas phase, 298.15 K, bond dissociation enthalpies in kcal/mol, machine-learned potential, ±0.5 kcal/mol)**

Cc1ccc(N)s1 + Cl → Nc1ccc(CCl)s1 + [H][H]
Broken: C-H in Cc1ccc(N)s1 85.0, Cl-H in Cl 103.0
Formed: C-Cl in Nc1ccc(CCl)s1 67.2, H-H in [H][H] 104.1
ΔH = 188.0 - 171.3 = 16.7 kcal/mol